# Bond strengths of COc1ccc(-c2cccs2)[nH]1, computed (gas phase, 298.15 K, ±2 kJ/mol)

bond: radicals formed | bond dissociation enthalpy (kJ/mol)
C-C: COc1cc[c][nH]1 + [c]1cccs1 | 551
C-H: COc1[c]cc(-c2cccs2)[nH]1 + hydrogen atom, [H] | 504
C-H: COc1c[c]c(-c2cccs2)[nH]1 + hydrogen atom, [H] | 499
C-H: COc1ccc(-c2cc[c]s2)[nH]1 + hydrogen atom, [H] | 493
C-H: COc1ccc(-c2c[c]cs2)[nH]1 + hydrogen atom, [H] | 482
C-H: COc1ccc(-c2[c]ccs2)[nH]1 + hydrogen atom, [H] | 480
C-O: methoxy radical, C[O] + [c]1ccc(-c2cccs2)[nH]1 | 450
C-H: [CH2]Oc1ccc(-c2cccs2)[nH]1 + hydrogen atom, [H] | 412
N-H: COC1=CC=C(c2cccs2)[N]1 + hydrogen atom, [H] | 306
C-O: methyl radical, [CH3] + [O]c1ccc(-c2cccs2)[nH]1 | 177